# Conformers (computed, isolated molecules, atoms numbered as in the SMILES, hydrogens last, ±0.004 eV)

## COC(=O)CC[C@H](C)C#N

{"conformer": "1", "shape": "C1-O2-C3-O4 0°; O2-C3-C5-C6 -178°; C3-C5-C6-C7 68°; C5-C6-C7-C8 -179°", "relative_energy_ev": 0.000}
{"conformer": "2", "shape": "C1-O2-C3-O4 0°; O2-C3-C5-C6 -179°; C3-C5-C6-C7 178°; C5-C6-C7-C8 -178°", "relative_energy_ev": 0.049}
{"conformer": "3", "shape": "C1-O2-C3-O4 -1°; O2-C3-C5-C6 174°; C3-C5-C6-C7 -64°; C5-C6-C7-C8 -60°", "relative_energy_ev": 0.073}
{"conformer": "4", "shape": "C1-O2-C3-O4 0°; O2-C3-C5-C6 -90°; C3-C5-C6-C7 -59°; C5-C6-C7-C8 -60°", "relative_energy_ev": 0.095}

## COC(=O)CC[C@H](C)Cl

{"conformer": "1", "shape": "C1-O2-C3-O4 0°; O2-C3-C5-C6 -173°; C3-C5-C6-C7 67°; C5-C6-C7-C8 -177°", "relative_energy_ev": 0.000}
{"conformer": "2", "shape": "C1-O2-C3-O4 -1°; O2-C3-C5-C6 180°; C3-C5-C6-C7 175°; C5-C6-C7-C8 -177°", "relative_energy_ev": 0.041}
{"conformer": "3", "shape": "C1-O2-C3-O4 -1°; O2-C3-C5-C6 162°; C3-C5-C6-C7 -85°; C5-C6-C7-C8 55°", "relative_energy_ev": 0.062}
{"conformer": "4", "shape": "C1-O2-C3-O4 -1°; O2-C3-C5-C6 173°; C3-C5-C6-C7 -64°; C5-C6-C7-C8 -59°", "relative_energy_ev": 0.075}
{"conformer": "5", "shape": "C1-O2-C3-O4 1°; O2-C3-C5-C6 88°; C3-C5-C6-C7 173°; C5-C6-C7-C8 -177°", "relative_energy_ev": 0.081}

## COC(=O)CC[C@H](C)N(C)C

{"conformer": "1", "shape": "C1-O2-C3-O4 3°; O2-C3-C5-C6 138°; C3-C5-C6-C7 -76°; C5-C6-C7-C8 -176°; C6-C7-N9-C10 78°", "relative_energy_ev": 0.000}
{"conformer": "2", "shape": "C1-O2-C3-O4 0°; O2-C3-C5-C6 -162°; C3-C5-C6-C7 64°; C5-C6-C7-C8 179°; C6-C7-N9-C10 -161°", "relative_energy_ev": 0.036}
{"conformer": "3", "shape": "C1-O2-C3-O4 -5°; O2-C3-C5-C6 -53°; C3-C5-C6-C7 -66°; C5-C6-C7-C8 -170°; C6-C7-N9-C10 -154°", "relative_energy_ev": 0.040}
{"conformer": "4", "shape": "C1-O2-C3-O4 0°; O2-C3-C5-C6 -177°; C3-C5-C6-C7 179°; C5-C6-C7-C8 -178°; C6-C7-N9-C10 71°", "relative_energy_ev": 0.062}
{"conformer": "5", "shape": "C1-O2-C3-O4 0°; O2-C3-C5-C6 44°; C3-C5-C6-C7 58°; C5-C6-C7-C8 -179°; C6-C7-N9-C10 -160°", "relative_energy_ev": 0.094}

## COC(=O)CC[C@H](C)N[N+](=O)[O-]

{"conformer": "1", "shape": "C1-O2-C3-O4 2°; O2-C3-C5-C6 83°; C3-C5-C6-C7 62°; C5-C6-C7-C8 52°; C6-C7-N9-N10 -61°; hydrogen bond N9-H···O4 2.15 Å", "relative_energy_ev": 0.000}
{"conformer": "2", "shape": "C1-O2-C3-O4 -2°; O2-C3-C5-C6 -168°; C3-C5-C6-C7 66°; C5-C6-C7-C8 -179°; C6-C7-N9-N10 -107°", "relative_energy_ev": 0.046}
{"conformer": "3", "shape": "C1-O2-C3-O4 -1°; O2-C3-C5-C6 174°; C3-C5-C6-C7 67°; C5-C6-C7-C8 34°; C6-C7-N9-N10 -171°; hydrogen bond N9-H···O4 1.95 Å", "relative_energy_ev": 0.053}
{"conformer": "4", "shape": "C1-O2-C3-O4 0°; O2-C3-C5-C6 -167°; C3-C5-C6-C7 69°; C5-C6-C7-C8 -171°; C6-C7-N9-N10 -169°", "relative_energy_ev": 0.056}
{"conformer": "5", "shape": "C1-O2-C3-O4 -3°; O2-C3-C5-C6 -43°; C3-C5-C6-C7 -69°; C5-C6-C7-C8 -175°; C6-C7-N9-N10 -173°", "relative_energy_ev": 0.095}

## COC(=O)CC[C@H](C)O

{"conformer": "1", "shape": "C1-O2-C3-O4 1°; O2-C3-C5-C6 92°; C3-C5-C6-C7 49°; C5-C6-C7-C8 168°; C6-C7-O9-H21 -77°; hydrogen bond O9-H···O4 2.12 Å", "relative_energy_ev": 0.000}
{"conformer": "2", "shape": "C1-O2-C3-O4 -2°; O2-C3-C5-C6 -97°; C3-C5-C6-C7 -72°; C5-C6-C7-C8 -170°; C6-C7-O9-H21 -64°; hydrogen bond O9-H···O4 1.96 Å", "relative_energy_ev": 0.029}
{"conformer": "3", "shape": "C1-O2-C3-O4 -1°; O2-C3-C5-C6 -95°; C3-C5-C6-C7 54°; C5-C6-C7-C8 172°; C6-C7-O9-H21 -75°", "relative_energy_ev": 0.035}
{"conformer": "4", "shape": "C1-O2-C3-O4 0°; O2-C3-C5-C6 175°; C3-C5-C6-C7 176°; C5-C6-C7-C8 -180°; C6-C7-O9-H21 176°", "relative_energy_ev": 0.059}
{"conformer": "5", "shape": "C1-O2-C3-O4 -1°; O2-C3-C5-C6 164°; C3-C5-C6-C7 -69°; C5-C6-C7-C8 -70°; C6-C7-O9-H21 -61°", "relative_energy_ev": 0.081}

## COC(=O)CC[C@H](C)c1ccccc1

{"conformer": "1", "shape": "C1-O2-C3-O4 1°; O2-C3-C5-C6 -167°; C3-C5-C6-C7 66°; C5-C6-C7-C8 -180°; C6-C7-C9-C10 62°", "relative_energy_ev": 0.000}
{"conformer": "2", "shape": "C1-O2-C3-O4 1°; O2-C3-C5-C6 -166°; C3-C5-C6-C7 66°; C5-C6-C7-C8 -180°; C6-C7-C9-C10 -112°", "relative_energy_ev": 0.000}
{"conformer": "3", "shape": "C1-O2-C3-O4 0°; O2-C3-C5-C6 -177°; C3-C5-C6-C7 179°; C5-C6-C7-C8 -177°; C6-C7-C9-C10 60°", "relative_energy_ev": 0.025}
{"conformer": "4", "shape": "C1-O2-C3-O4 1°; O2-C3-C5-C6 -167°; C3-C5-C6-C7 -175°; C5-C6-C7-C8 -175°; C6-C7-C9-C10 -119°", "relative_energy_ev": 0.026}
{"conformer": "5", "shape": "C1-O2-C3-O4 0°; O2-C3-C5-C6 66°; C3-C5-C6-C7 61°; C5-C6-C7-C8 -173°; C6-C7-C9-C10 -111°", "relative_energy_ev": 0.031}